Calculated bond dissociation enthalpies (gas phase, 298.15 K, some bonds left out, ±0.5 kcal/mol)

CC1CCCCC1C

{"bond": "C-H", "radicals_formed": "[CH2]C1CCCCC1C + [H]", "bond_dissociation_enthalpy_kcal_per_mol": 101.5}
{"bond": "C-H", "radicals_formed": "CC1[CH]CCCC1C + [H]", "bond_dissociation_enthalpy_kcal_per_mol": 99.1}
{"bond": "C-H", "radicals_formed": "CC1C[CH]CCC1C + [H]", "bond_dissociation_enthalpy_kcal_per_mol": 99.0}
{"bond": "C-H", "radicals_formed": "C[C]1CCCCC1C + [H]", "bond_dissociation_enthalpy_kcal_per_mol": 97.6}
{"bond": "C-C", "radicals_formed": "[CH3] + CC1[CH]CCCC1", "bond_dissociation_enthalpy_kcal_per_mol": 88.5}

CC(=O)C[SiH2]Cc1ccc(N)cc1

{"bond": "C-H", "radicals_formed": "CC(=O)C[SiH2]Cc1c[c]c(N)cc1 + [H]", "bond_dissociation_enthalpy_kcal_per_mol": 113.0}
{"bond": "C-H", "radicals_formed": "CC(=O)C[SiH2]Cc1[c]cc(N)cc1 + [H]", "bond_dissociation_enthalpy_kcal_per_mol": 112.2}
{"bond": "C-N", "radicals_formed": "CC(=O)C[SiH2]Cc1cc[c]cc1 + [NH2]", "bond_dissociation_enthalpy_kcal_per_mol": 103.7}
{"bond": "C-C", "radicals_formed": "[CH2][SiH2]CC(C)=O + Nc1cc[c]cc1", "bond_dissociation_enthalpy_kcal_per_mol": 103.3}
{"bond": "C-H", "radicals_formed": "[CH2]C(=O)C[SiH2]Cc1ccc(N)cc1 + [H]", "bond_dissociation_enthalpy_kcal_per_mol": 96.6}
{"bond": "C-H", "radicals_formed": "CC(=O)[CH][SiH2]Cc1ccc(N)cc1 + [H]", "bond_dissociation_enthalpy_kcal_per_mol": 95.1}
{"bond": "Si-H", "radicals_formed": "CC(=O)C[SiH]Cc1ccc(N)cc1 + [H]", "bond_dissociation_enthalpy_kcal_per_mol": 92.7}
{"bond": "N-H", "radicals_formed": "CC(=O)C[SiH2]Cc1ccc([NH])cc1 + [H]", "bond_dissociation_enthalpy_kcal_per_mol": 89.4}
{"bond": "C-H", "radicals_formed": "CC(=O)C[SiH2][CH]c1ccc(N)cc1 + [H]", "bond_dissociation_enthalpy_kcal_per_mol": 86.6}
{"bond": "C-Si", "radicals_formed": "[CH2]C(C)=O + Nc1ccc(C[SiH2])cc1", "bond_dissociation_enthalpy_kcal_per_mol": 85.9}
{"bond": "C-C", "radicals_formed": "C[C]=O + [CH2][SiH2]Cc1ccc(N)cc1", "bond_dissociation_enthalpy_kcal_per_mol": 84.8}
{"bond": "C-C", "radicals_formed": "[CH3] + Nc1ccc(C[SiH2]C[C]=O)cc1", "bond_dissociation_enthalpy_kcal_per_mol": 84.4}
{"bond": "C-Si", "radicals_formed": "CC(=O)C[SiH2] + [CH2]c1ccc(N)cc1", "bond_dissociation_enthalpy_kcal_per_mol": 77.9}

OB(O)C1CNCOC1

{"bond": "B-O", "radicals_formed": "[OH] + O[B]C1CNCOC1", "bond_dissociation_enthalpy_kcal_per_mol": 150.5}
{"bond": "O-H", "radicals_formed": "[O]B(O)C1CNCOC1 + [H]", "bond_dissociation_enthalpy_kcal_per_mol": 115.8}
{"bond": "C-B", "radicals_formed": "O[B]O + [CH]1CNCOC1", "bond_dissociation_enthalpy_kcal_per_mol": 105.0}
{"bond": "N-H", "radicals_formed": "OB(O)C1C[N]COC1 + [H]", "bond_dissociation_enthalpy_kcal_per_mol": 98.9}
{"bond": "C-H", "radicals_formed": "OB(O)C1[CH]OCNC1 + [H]", "bond_dissociation_enthalpy_kcal_per_mol": 96.6}
{"bond": "C-H", "radicals_formed": "OB(O)[C]1CNCOC1 + [H]", "bond_dissociation_enthalpy_kcal_per_mol": 95.9}

N#CN1CCC(C(F)(F)F)CC1=O

{"bond": "C-F", "radicals_formed": "N#CN1CCC([C](F)F)CC1=O + [F]", "bond_dissociation_enthalpy_kcal_per_mol": 127.4}
{"bond": "C-N", "radicals_formed": "[C]#N + O=C1CC(C(F)(F)F)CC[N]1", "bond_dissociation_enthalpy_kcal_per_mol": 114.7}
{"bond": "C-H", "radicals_formed": "N#CN1C[CH]C(C(F)(F)F)CC1=O + [H]", "bond_dissociation_enthalpy_kcal_per_mol": 100.7}
{"bond": "C-H", "radicals_formed": "N#CN1CC[C](C(F)(F)F)CC1=O + [H]", "bond_dissociation_enthalpy_kcal_per_mol": 100.1}
{"bond": "C-C", "radicals_formed": "N#CN1CC[CH]CC1=O + F[C](F)F", "bond_dissociation_enthalpy_kcal_per_mol": 97.9}
{"bond": "C-H", "radicals_formed": "N#CN1[CH]CC(C(F)(F)F)CC1=O + [H]", "bond_dissociation_enthalpy_kcal_per_mol": 94.6}
{"bond": "C-H", "radicals_formed": "N#CN1CCC(C(F)(F)F)[CH]C1=O + [H]", "bond_dissociation_enthalpy_kcal_per_mol": 94.6}